Computed positions (Å), displacements from the relaxed shape (Å), forces (eV/Å, ±0.009) and work on the way back, half of force times distance (eV), distorted molecules. Atoms in the order of the SMILES, hydrogens last

CC(=O)O[C@H]1[C@@H]2[C@@H](c3ccc(C#N)cc3)[C@H]12

Positions:
C1 -1.303 3.794 -3.546
C2 -0.347 3.140 -2.631
O3 0.863 3.412 -2.720
O4 -0.873 2.678 -1.534
C5 -0.105 2.223 -0.509
C6 -0.684 1.008 0.255
C7 0.588 0.479 0.660
C8 0.651 -0.841 1.220
C9 -0.434 -1.758 0.648
C10 -0.452 -3.007 1.223
C11 0.453 -3.587 2.189
C12 0.403 -4.880 2.668
N13 0.416 -6.022 2.902
C14 1.437 -2.651 2.728
C15 1.406 -1.418 2.241
C16 0.414 0.765 -0.686
H17 -0.736 4.029 -4.582
H18 -2.133 3.085 -3.679
H19 -1.719 4.629 -3.214
H20 0.448 2.945 -0.147
H21 -1.672 0.797 0.422
H22 1.236 1.113 1.097
H23 -1.060 -1.466 -0.121
H24 -1.099 -4.042 0.493
H25 2.080 -3.079 3.614
H26 2.144 -0.713 2.743
H27 0.401 0.037 -1.583

Displacements:
C1 0.079 0.079 0.048
C2 0.008 -0.071 -0.003
O3 0.028 0.089 0.019
O4 0.076 0.072 0.035
C5 -0.048 0.077 0.070
C6 -0.029 -0.116 -0.054
C7 -0.026 0.016 -0.090
C8 0.106 0.105 0.003
C9 -0.087 0.105 -0.005
C10 -0.062 0.167 0.125
C11 -0.012 0.001 0.067
C12 -0.023 0.066 0.086
N13 0.022 0.022 -0.050
C14 0.080 0.032 0.033
C15 0.016 -0.046 0.000
C16 0.035 0.031 0.014
H17 0.159 0.024 -0.064
H18 0.002 0.132 0.099
H19 0.164 0.050 -0.054
H20 -0.164 0.028 0.067
H21 0.008 -0.027 -0.018
H22 -0.116 0.046 -0.176
H23 -0.051 0.084 0.020
H24 -0.021 -0.161 -0.165
H25 0.065 -0.071 0.128
H26 0.061 -0.042 0.058
H27 0.055 -0.026 -0.044

Forces:
C1 1.590 -4.255 -4.591
C2 4.147 3.942 -0.101
O3 -1.716 -1.551 0.006
O4 -2.984 -1.071 -0.048
C5 -1.627 -6.245 -1.418
C6 0.690 3.717 -1.076
C7 1.557 -1.319 3.533
C8 -4.209 -4.671 -1.436
C9 4.391 0.427 3.711
C10 -1.348 -5.466 -2.699
C11 0.672 4.785 -0.381
C12 -0.191 -2.418 -0.235
N13 -0.067 0.621 0.230
C14 -1.565 -5.593 1.595
C15 2.682 5.605 0.215
C16 -1.389 -0.425 -5.699
H17 -1.478 -0.712 2.481
H18 0.112 0.289 -0.510
H19 -1.320 3.625 1.875
H20 3.067 3.184 2.351
H21 -1.905 -0.897 0.213
H22 2.164 2.202 2.025
H23 -1.086 0.404 -1.295
H24 1.498 3.424 2.545
H25 -1.066 1.433 -2.006
H26 -0.845 -0.704 -0.798
H27 0.227 1.671 1.516

Work:
C1 0.215
C2 0.123
O3 0.093
O4 0.153
C5 0.251
C6 0.197
C7 0.190
C8 0.470
C9 0.178
C10 0.583
C11 0.014
C12 0.088
N13 0.000
C14 0.126
C15 0.107
C16 0.071
H17 0.205
H18 0.006
H19 0.068
H20 0.128
H21 -0.003
H22 0.253
H23 -0.032
H24 0.501
H25 0.214
H26 0.034
H27 0.049

Sum of the work: 4.284 eV. Energy above the relaxed shape: 4.585 eV

C/C=C/[C@@H]1C[C@@H]1Br

Positions:
C1 1.136 -0.908 -2.261
C2 0.538 -0.065 -1.182
C3 -0.482 -0.444 -0.412
C4 -1.081 0.376 0.665
C5 -0.263 1.386 1.429
C6 -0.740 0.145 2.112
Br7 0.522 -1.200 2.601
H8 1.091 -0.401 -3.225
H9 2.188 -1.111 -2.056
H10 0.615 -1.860 -2.349
H11 0.978 0.914 -1.023
H12 -0.928 -1.420 -0.571
H13 -2.125 0.625 0.516
H14 -0.759 2.418 1.744
H15 0.790 1.430 1.197
H16 -1.525 0.212 2.846

Displacements:
C1 0.000 0.000 0.000
C2 0.000 0.000 0.000
C3 0.000 0.000 0.000
C4 0.000 0.000 0.000
C5 0.000 0.000 0.000
C6 0.000 0.000 0.000
Br7 0.000 0.000 0.000
H8 0.000 0.000 0.000
H9 0.000 0.000 0.000
H10 0.000 0.000 0.000
H11 0.000 0.000 0.000
H12 0.000 0.000 0.000
H13 0.000 0.000 0.000
H14 -0.045 0.094 0.029
H15 0.000 0.000 0.000
H16 0.000 0.000 0.000

Forces:
C1 0.012 -0.005 -0.001
C2 -0.027 -0.030 0.008
C3 0.038 0.026 -0.028
C4 -0.012 0.056 0.010
C5 -1.170 2.213 0.705
C6 -0.025 0.065 0.032
Br7 0.012 0.001 -0.004
H8 -0.001 0.003 0.002
H9 -0.012 0.001 -0.004
H10 0.003 0.007 0.007
H11 0.005 0.010 0.002
H12 -0.008 -0.011 -0.001
H13 -0.007 -0.004 -0.004
H14 1.184 -2.407 -0.743
H15 0.007 0.085 0.018
H16 0.001 -0.007 0.001

Work:
C1 0.000
C2 0.000
C3 0.000
C4 0.000
C5 0.000
C6 0.000
Br7 0.000
H8 0.000
H9 0.000
H10 0.000
H11 0.000
H12 0.000
H13 0.000
H14 0.151
H15 0.000
H16 0.000

Sum of the work: 0.151 eV. Energy above the relaxed shape: 0.167 eV

CC(C)CC(=O)N(C)Cc1cccs1

Positions:
C1 -0.043 4.017 -0.256
C2 0.432 2.752 -0.734
C3 1.819 2.935 -1.385
C4 0.365 1.648 0.147
C5 0.580 0.239 -0.366
O6 0.588 0.148 -1.433
N7 0.758 -0.813 0.461
C8 0.396 -0.874 1.902
C9 0.688 -2.236 -0.029
C10 -0.494 -2.735 -0.244
C11 -1.053 -3.954 0.651
C12 -2.414 -4.107 0.284
C13 -2.895 -3.438 -0.838
S14 -1.787 -2.104 -1.263
H15 -0.097 4.932 -0.886
H16 0.583 4.319 0.679
H17 -1.014 3.871 0.308
H18 -0.223 2.429 -1.690
H19 2.583 3.246 -0.478
H20 1.997 3.785 -2.106
H21 2.145 2.076 -1.786
H22 1.239 1.851 1.001
H23 -0.639 1.680 0.749
H24 0.529 0.303 2.460
H25 -0.501 -0.996 2.094
H26 1.079 -1.330 2.474
H27 1.340 -2.901 0.604
H28 1.264 -2.108 -1.034
H29 -0.517 -4.390 1.336
H30 -2.986 -4.945 0.612
H31 -3.967 -3.278 -1.244

Displacements:
C1 -0.004 -0.020 -0.103
C2 -0.018 0.019 0.038
C3 -0.041 0.037 -0.060
C4 -0.030 0.030 -0.117
C5 0.007 0.002 -0.029
O6 0.036 0.094 0.113
N7 0.000 -0.006 -0.067
C8 -0.045 -0.132 -0.039
C9 -0.103 -0.093 0.023
C10 0.076 0.022 -0.056
C11 0.031 -0.156 0.115
C12 0.010 0.009 0.103
C13 0.004 -0.137 -0.033
S14 -0.057 0.053 0.048
H15 -0.084 0.086 -0.005
H16 -0.013 -0.009 -0.008
H17 0.048 -0.075 0.092
H18 -0.011 -0.027 -0.097
H19 0.033 0.064 0.049
H20 0.110 0.103 -0.025
H21 -0.067 0.102 -0.007
H22 0.085 0.059 -0.030
H23 -0.067 0.050 -0.029
H24 -0.084 0.048 0.131
H25 0.097 0.029 -0.037
H26 -0.009 0.104 -0.006
H27 -0.048 -0.122 0.002
H28 -0.019 -0.040 -0.017
H29 -0.001 -0.072 0.043
H30 0.015 -0.037 -0.020
H31 -0.094 0.038 0.019

Forces:
C1 -1.326 2.671 4.672
C2 0.087 -0.058 -7.589
C3 1.320 4.138 3.555
C4 0.650 -0.983 7.623
C5 -0.634 3.211 15.298
O6 0.327 -2.746 -19.322
N7 -0.373 -2.559 4.297
C8 6.759 8.563 -2.279
C9 9.809 4.358 -1.748
C10 -10.357 -6.817 2.071
C11 -2.656 7.335 -7.522
C12 0.330 -1.259 -1.257
C13 -0.559 2.539 0.331
S14 0.664 -2.036 0.791
H15 0.108 -1.116 -0.002
H16 -0.439 -0.244 -1.541
H17 0.474 0.345 -1.058
H18 0.938 0.709 1.800
H19 -1.598 -0.905 -1.943
H20 -0.927 -0.913 0.650
H21 1.278 -3.001 -1.484
H22 -2.144 -0.509 -1.619
H23 1.673 -0.111 -0.874
H24 -0.236 -2.923 -1.911
H25 -8.517 -2.128 1.502
H26 2.261 -2.498 1.614
H27 -0.665 0.925 -0.411
H28 -0.615 -0.524 1.318
H29 2.747 -2.337 3.505
H30 -0.428 -0.351 0.613
H31 2.050 -0.776 0.918

Work:
C1 0.265
C2 0.146
C3 0.057
C4 0.470
C5 0.221
O6 1.215
N7 0.136
C8 0.673
C9 0.728
C10 0.527
C11 1.046
C12 0.069
C13 0.181
S14 0.054
H15 0.053
H16 -0.010
H17 0.050
H18 0.102
H19 0.103
H20 0.106
H21 0.191
H22 0.082
H23 0.046
H24 0.185
H25 0.472
H26 0.145
H27 0.041
H28 -0.005
H29 -0.158
H30 0.003
H31 0.102

Sum of the work: 7.293 eV. Energy above the relaxed shape: 7.241 eV